**Heats of reaction (computed, gas phase, 298.15 K, machine-learned potential, ±0.03 eV)**

reaction: type | reaction enthalpy (eV) | ΔG (eV) | log10 K
CCN(CCO)C(=O)O + O ⇌ CCNCCO + O=C(O)O: hydrolysis of the C(=O)-N bond | 0.399 | 0.348 | -5.9